Computed vibrations (gas phase, harmonic)

CO[C@@H]1CC[C@H](Cl)C[C@@H]1CO, C8H15ClO2

Frequencies (harmonic, cm-1): 45, 86, 99, 151, 181, 210, 217, 252, 290, 317, 340, 400, 418, 436, 490, 553, 637, 698, 773, 806, 871, 894, 914, 939, 981, 989, 1002, 1068, 1098, 1116, 1133, 1143, 1156, 1185, 1189, 1207, 1225, 1243, 1275, 1291, 1297, 1331, 1364, 1372, 1375, 1385, 1395, 1400, 1417, 1458, 1480, 1487, 1490, 1504, 1509, 1516, 1520, 2981, 2986, 3010, 3012, 3039, 3054, 3062, 3066, 3076, 3083, 3093, 3110, 3118, 3142, 3774
Zero-point energy: 599.5 kJ/mol
Entropy at 298.15 K (vibrations below 60 cm^-1 counted as 60): 442.0 J/(mol K)
Rotational constants (GHz): 1.312, 0.648, 0.517

CO[C@@H]1CC[C@H](Cl)C[C@H]1CO, C8H15ClO2

Frequencies (harmonic, cm-1): 52, 78, 99, 105, 180, 185, 214, 226, 270, 306, 343, 353, 421, 448, 468, 490, 584, 645, 734, 800, 872, 894, 912, 946, 986, 1010, 1031, 1082, 1101, 1106, 1131, 1154, 1161, 1182, 1188, 1194, 1227, 1241, 1265, 1284, 1298, 1328, 1336, 1358, 1366, 1385, 1393, 1409, 1429, 1450, 1480, 1481, 1491, 1500, 1503, 1518, 1522, 2988, 3002, 3012, 3024, 3040, 3048, 3051, 3061, 3083, 3093, 3097, 3101, 3107, 3135, 3866
Zero-point energy: 597.7 kJ/mol
Entropy at 298.15 K (vibrations below 60 cm^-1 counted as 60): 450.3 J/(mol K)
Rotational constants (GHz): 1.291, 0.677, 0.532

CO[C@@H]1CC[C@@H](N(C)C)[C@@H](C(F)(F)F)C1, C10H18F3NO

Frequencies (harmonic, cm-1): 40, 58, 81, 91, 112, 144, 172, 194, 235, 237, 271, 283, 291, 316, 332, 336, 363, 424, 452, 487, 500, 514, 536, 549, 574, 656, 732, 782, 824, 868, 912, 924, 963, 1002, 1035, 1058, 1068, 1087, 1095, 1100, 1124, 1137, 1148, 1168, 1175, 1184, 1195, 1208, 1225, 1253, 1256, 1284, 1293, 1306, 1314, 1344, 1354, 1362, 1375, 1404, 1406, 1429, 1434, 1444, 1476, 1483, 1491, 1498, 1502, 1504, 1508, 1513, 1516, 1518, 1528, 2867, 2931, 2938, 3000, 3004, 3035, 3050, 3062, 3071, 3079, 3096, 3097, 3101, 3120, 3121, 3139, 3146, 3153
Zero-point energy: 742.1 kJ/mol
Entropy at 298.15 K (vibrations below 60 cm^-1 counted as 60): 513.4 J/(mol K)
Rotational constants (GHz): 0.868, 0.457, 0.352

CO[C@@H]1CC[C@@H](N(C)C)[C@H](C(F)(F)F)C1, C10H18F3NO

Frequencies (harmonic, cm-1): 50, 58, 78, 86, 114, 138, 159, 189, 226, 246, 248, 256, 264, 294, 307, 330, 369, 403, 436, 476, 487, 498, 510, 567, 579, 626, 701, 800, 846, 868, 897, 944, 962, 1010, 1028, 1071, 1074, 1084, 1111, 1112, 1117, 1126, 1152, 1169, 1177, 1185, 1192, 1207, 1220, 1247, 1264, 1287, 1295, 1319, 1324, 1326, 1348, 1363, 1374, 1393, 1414, 1416, 1428, 1447, 1476, 1482, 1490, 1494, 1498, 1504, 1504, 1511, 1515, 1520, 1526, 2949, 2952, 2960, 3002, 3026, 3034, 3040, 3044, 3055, 3064, 3071, 3080, 3089, 3097, 3119, 3119, 3128, 3139
Zero-point energy: 740.3 kJ/mol
Entropy at 298.15 K (vibrations below 60 cm^-1 counted as 60): 520.3 J/(mol K)
Rotational constants (GHz): 0.773, 0.448, 0.324

CO[C@@H]1CC[C@H](N(C)C)C[C@@H]1N, C9H20N2O

Frequencies (harmonic, cm-1): 45, 63, 80, 158, 174, 180, 206, 242, 252, 254, 262, 301, 330, 364, 380, 406, 437, 472, 488, 545, 595, 661, 801, 840, 880, 901, 905, 928, 970, 987, 1044, 1066, 1069, 1076, 1098, 1120, 1132, 1149, 1153, 1162, 1184, 1188, 1206, 1222, 1243, 1265, 1288, 1314, 1322, 1348, 1358, 1366, 1380, 1388, 1396, 1419, 1431, 1444, 1472, 1478, 1486, 1490, 1490, 1500, 1506, 1508, 1513, 1520, 1525, 1663, 2952, 2959, 2964, 2997, 2999, 3024, 3033, 3045, 3048, 3059, 3068, 3077, 3082, 3098, 3100, 3115, 3130, 3134, 3487, 3571
Zero-point energy: 771.8 kJ/mol
Entropy at 298.15 K (vibrations below 60 cm^-1 counted as 60): 472.7 J/(mol K)
Rotational constants (GHz): 1.473, 0.596, 0.523

CO[C@@H]1CC[C@H](N(C)C)C[C@H]1N, C9H20N2O

Frequencies (harmonic, cm-1): 54, 68, 80, 144, 168, 188, 209, 233, 251, 255, 257, 284, 317, 357, 398, 408, 438, 478, 496, 540, 570, 695, 802, 837, 863, 889, 904, 936, 968, 1006, 1018, 1062, 1071, 1083, 1094, 1108, 1121, 1142, 1151, 1181, 1185, 1187, 1201, 1219, 1237, 1266, 1297, 1315, 1332, 1344, 1366, 1378, 1388, 1395, 1412, 1417, 1435, 1444, 1471, 1479, 1481, 1483, 1490, 1500, 1502, 1506, 1513, 1517, 1525, 1654, 2946, 2956, 2966, 2982, 2999, 3039, 3039, 3044, 3053, 3055, 3067, 3074, 3087, 3091, 3103, 3116, 3129, 3134, 3495, 3581
Zero-point energy: 771.7 kJ/mol
Entropy at 298.15 K (vibrations below 60 cm^-1 counted as 60): 473.3 J/(mol K)
Rotational constants (GHz): 1.522, 0.581, 0.531